Bonds broken and formed (calculated, gas phase, 298.15 K, bond dissociation enthalpies in kcal/mol, ±0.5 kcal/mol)

COCS(=O)(=O)NCO + [H][H] (hydrogen) -> CNS(=O)(=O)COC + O (water): ΔH -15.0 kcal/mol
  broken: C-O in COCS(=O)(=O)NCO 95.1, H-H in [H][H] (hydrogen) 104.1
  formed: C-H in CNS(=O)(=O)COC 95.6, O-H in O (water) 118.6

CS(=O)(=O)NCCN + Br (hydrogen bromide) -> NCBr + CNS(C)(=O)=O: ΔH 3.7 kcal/mol
  broken: C-C in CS(=O)(=O)NCCN 80.1, Br-H in Br (hydrogen bromide) 87.2
  formed: C-Br in NCBr 68.1, C-H in CNS(C)(=O)=O 95.5

CS(=O)(=O)NCN + OO (hydrogen peroxide) -> NO (hydroxylamine) + CS(=O)(=O)NCO: ΔH -24.0 kcal/mol
  broken: N-C in CS(=O)(=O)NCN 85.4, O-O in OO (hydrogen peroxide) 50.1
  formed: N-O in NO (hydroxylamine) 63.6, C-O in CS(=O)(=O)NCO 95.9